Heats of reaction, computed (gas phase, 298.15 K, machine-learned potential, ±4 kJ/mol)

reaction: reaction enthalpy (kJ/mol); Gibbs energy of reaction (kJ/mol)
- N#CC(O)(CCCO)Oc1ccccc1 + O[N+](=O)[O-] → N#CC(O)(CCCO)Oc1cccc([N+](=O)[O-])c1 + O: -134.1; -126.6
- N#CC(O)(CCCO)Oc1ccccc1 → N#CC(=CCCO)Oc1ccccc1 + O: 51.9; -0.3
- N#CC(O)(CCCO)Oc1ccccc1 + O → NC(=O)C(O)(CCCO)Oc1ccccc1: -102.3; -52.1
- N#CC(O)(CCCO)Oc1ccccc1 → N#CC(O)(CCC=O)Oc1ccccc1 + [H][H]: 64.1; 28.3
- N#CC(O)(CCCO)Oc1ccccc1 + C → CCCCO + N#CC(O)Oc1ccccc1: 39.2; 22.9
- N#CC(O)(CCCO)Oc1ccccc1 + O[N+](=O)[O-] → N#CC(O)(CCCO)Oc1ccccc1[N+](=O)[O-] + O: -113.9; -108.3
- N#CC(O)(CCCO)Oc1ccccc1 + ClCl → N#CC(O)(CCCO)Oc1ccc(Cl)cc1 + Cl: -125.3; -121.7
- N#CC(O)(CCCO)Oc1ccccc1 + ClCl → N#CC(O)(Oc1ccccc1)C(Cl)CCO + Cl: -116.7; -112.8